Heats of reaction, computed (gas phase, 298.15 K, ±0.7 kcal/mol):

reaction	type	ΔH (kcal/mol)
O=[N+]([O-])c1ccc(C(O)S)o1 + water, O -> OC(S)c1ccco1 + nitric acid, O[N+](=O)[O-]	reverse of the nitration of the aromatic ring with nitric acid	24.8
O=[N+]([O-])c1coc(C(O)S)c1 + water, O -> OC(S)c1ccco1 + nitric acid, O[N+](=O)[O-]	reverse of the nitration of the aromatic ring with nitric acid	27.0